**Conformers (calculated, gas phase, atoms numbered as in the SMILES, hydrogens last, from a machine-learned potential, ±0.004 eV)**

**COc1ccc(S(=O)(=O)c2ncno2)cc1/C=N\O**

| conformer | shape | relative energy (eV) |
| --- | --- | --- |
| 1 | C1-O2-C3-C4 1°; C5-C6-S7-O8 -18°; C6-S7-C10-N11 -76°; C15-C16-C17-N18 22°; C17-N18-O19-H28 178° | 0.000 |
| 2 | C1-O2-C3-C4 0°; C5-C6-S7-O8 -155°; C6-S7-C10-N11 98°; C15-C16-C17-N18 18°; C17-N18-O19-H28 179° | 0.001 |
| 3 | C1-O2-C3-C4 2°; C5-C6-S7-O8 -18°; C6-S7-C10-N11 -43°; C15-C16-C17-N18 24°; C17-N18-O19-H28 177° | 0.005 |
| 4 | C1-O2-C3-C4 -3°; C5-C6-S7-O8 -24°; C6-S7-C10-N11 -39°; C15-C16-C17-N18 -19°; C17-N18-O19-H28 -177° | 0.010 |
| 5 | C1-O2-C3-C4 -1°; C5-C6-S7-O8 -155°; C6-S7-C10-N11 26°; C15-C16-C17-N18 -19°; C17-N18-O19-H28 -177° | 0.013 |

**COc1ccc(S(C)(=O)=O)c(C)c1**

| conformer | shape | relative energy (eV) |
| --- | --- | --- |
| 1 | C1-O2-C3-C4 0°; C5-C6-S7-C8 -102° | 0.000 |
| 2 | C1-O2-C3-C4 -179°; C5-C6-S7-C8 -101° | 0.012 |